Computed proton affinities (isolated molecules, 298.15 K, ±2 kJ/mol)

**COC(=O)C1CCC1C**

ion formed,atom,proton affinity (kJ/mol)
COC(=[OH+])C1CCC1C,O,848

**COC1CCC1CN**

ion formed,atom,proton affinity (kJ/mol)
COC1CCC1C[NH3+],N,968